**Heats of reaction (computed, gas phase, 298.15 K, ±0.03 eV)**

reaction: ΔH (eV)
CC(C)C(C)CC=O + CO ⇌ COC(O)CC(C)C(C)C: -0.489
CC(C)C(C)CC=O + [H][H] ⇌ CC(C)C(C)CCO: -0.681
CC(C)C(C)CC=O + NO ⇌ CC(C)C(C)CC=NO + O: -0.564
CC(C)C(C)CC=O + ClCl ⇌ CC(C)C(CCl)CC=O + Cl: -1.285
CC(C)C(C)CC=O + OO ⇌ CC(C)C(C)CC(=O)O + O: -3.854
CC(C)C(C)CC=O + O ⇌ CC(C)C(C)CC(O)O: -0.281
CC(C)C(C)CC=O + ClCl ⇌ CC(C)C(C)C(Cl)C=O + Cl: -1.229
CC(C)C(C)CC=O + C ⇌ CC + CC(C)CCC=O: 0.124
CC(C)CC(N)CC=O + O ⇌ CC(C)CC(N)CC(O)O: -0.435
CC(C)CC(N)CC=O + C ⇌ CC(C)CCN + CCC=O: 0.262
CC(C)CC(N)CC=O + CO ⇌ COC(O)CC(N)CC(C)C: -0.637
CC(C)CC(N)CC=O + C#N ⇌ CC(C)CC(N)CC(O)C#N: -0.745
CC(C)CC(N)CC=O + C ⇌ C=O + CCC(N)CC(C)C: 0.503
CC(C)CC(N)CC=O + NO ⇌ CC(C)CC(N)CC=NO + O: -0.551
CC(C)CC(N)CC=O + [H][H] ⇌ CC(C)CC(N)CCO: -0.782
CC(C)CC(N)CC=O + CN ⇌ CN=CCC(N)CC(C)C + O: -0.159
CC(CC=O)B(O)O + ClCl ⇌ O=CCC(CCl)B(O)O + Cl: -1.244
CC(CC=O)B(O)O + NO ⇌ CC(CC=NO)B(O)O + O: -0.526
CC(CC=O)B(O)O + O ⇌ CC(CC(O)O)B(O)O: -0.254
CC(CC=O)B(O)O + ClCl ⇌ CC(Cl)(CC=O)B(O)O + Cl: -1.414
CC(CC=O)B(O)O + CO ⇌ COC(O)CC(C)B(O)O: -0.461
CC(CC=O)B(O)O + OO ⇌ CC(CC(=O)O)B(O)O + O: -3.882
CC(CC=O)B(O)O + C ⇌ C=O + CCC(C)B(O)O: 0.601
CC(CC=O)B(O)O + CN ⇌ CN=CCC(C)B(O)O + O: -0.274
CC(CC=O)C(C)(C)C + ClCl ⇌ CC(CC=O)C(C)(C)CCl + Cl: -1.242
CC(CC=O)C(C)(C)C + O ⇌ CC(CC(O)O)C(C)(C)C: -0.259
CC(CC=O)C(C)(C)C + C#N ⇌ CC(CC(O)C#N)C(C)(C)C: -0.542
CC(CC=O)C(C)(C)C + C ⇌ CC + CC(C)(C)CCC=O: 0.086
CC(CC=O)C(C)(C)C + OO ⇌ CC(CC(=O)O)C(C)(C)C + O: -3.852
CC(CC=O)C(C)(C)C + [H][H] ⇌ CC(CCO)C(C)(C)C: -0.664
CC(CC=O)C(C)(C)C + ClCl ⇌ CC(C(Cl)C=O)C(C)(C)C + Cl: -1.174
CC(CC=O)C(C)(C)C + CO ⇌ COC(O)CC(C)C(C)(C)C: -0.464
CC(CC=O)C(F)(F)F + CN ⇌ CN=CCC(C)C(F)(F)F + O: -0.230
CC(CC=O)C(F)(F)F + C ⇌ CC + O=CCCC(F)(F)F: 0.172
CC(CC=O)C(F)(F)F + C ⇌ CC(C)CC=O + FC(F)F: 0.418
CC(CC=O)C(F)(F)F + OO ⇌ CC(CC(=O)O)C(F)(F)F + O: -3.842
CC(CC=O)C(F)(F)F + ClCl ⇌ CC(C(Cl)C=O)C(F)(F)F + Cl: -1.090
CC(CC=O)C(F)(F)F + NO ⇌ CC(CC=NO)C(F)(F)F + O: -0.533
CC(CC=O)C(F)(F)F + CO ⇌ COC(O)CC(C)C(F)(F)F: -0.510
CC(CC=O)C(F)(F)F + ClCl ⇌ O=CCC(CCl)C(F)(F)F + Cl: -1.116
CC(CC=O)C(N)=O + O ⇌ CC(CC(O)O)C(N)=O: -0.304
CC(CC=O)C(N)=O + [H][H] ⇌ CC(CCO)C(N)=O: -0.722
CC(CC=O)C(N)=O + CO ⇌ COC(O)CC(C)C(N)=O: -0.509
CC(CC=O)C(N)=O + O ⇌ CC(CC=O)C(=O)O + N: 0.079
CC(CC=O)C(N)=O + C#N ⇌ CC(CC(O)C#N)C(N)=O: -0.631
CC(CC=O)C(N)=O + ClCl ⇌ CC(Cl)(CC=O)C(N)=O + Cl: -1.235
CC(CC=O)C(N)=O + NO ⇌ CC(CC=NO)C(N)=O + O: -0.506
CC(CC=O)C(N)=O + C ⇌ CC(C)C(N)=O + CC=O: 0.189
CC(CC=O)C1CCC1 + [H][H] ⇌ CCCCC(C)CC=O: -1.419
CC(CC=O)C1CCC1 + C#N ⇌ CC(CC(O)C#N)C1CCC1: -0.551
CC(CC=O)C1CCC1 + [H][H] ⇌ CC(CCO)C1CCC1: -0.688
CC(CC=O)C1CCC1 + ClCl ⇌ CC(CC=O)C1CC(Cl)C1 + Cl: -1.395
CC(CC=O)C1CCC1 + NO ⇌ CC(CC=NO)C1CCC1 + O: -0.558
CC(CC=O)C1CCC1 + O ⇌ CC(CC(O)O)C1CCC1: -0.289
CC(CC=O)C1CCC1 + CN ⇌ CN=CCC(C)C1CCC1 + O: -0.192
CC(CC=O)C1CCC1 + OO ⇌ CC(CC(=O)O)C1CCC1 + O: -3.856
CC(CC=O)C1CO1 + [H][H] ⇌ CC(CCO)C1CO1: -0.775
CC(CC=O)C1CO1 + OO ⇌ CC(CC(=O)O)C1CO1 + O: -3.843
CC(CC=O)C1CO1 + ClCl ⇌ CC(CC=O)C1(Cl)CO1 + Cl: -1.412
CC(CC=O)C1CO1 + C#N ⇌ CC(CC(O)C#N)C1CO1: -0.575
CC(CC=O)C1CO1 + ClCl ⇌ CC(C(Cl)C=O)C1CO1 + Cl: -1.220
CC(CC=O)C1CO1 + CN ⇌ CN=CCC(C)C1CO1 + O: -0.194
CC(CC=O)C1CO1 + NO ⇌ CC(CC=NO)C1CO1 + O: -0.549
CC(CC=O)C1CO1 + O ⇌ CC(CC(O)O)C1CO1: -0.360
CC(CC=O)CC(=O)O ⇌ CC(C)CC=O + O=C=O: -0.286
CC(CC=O)CC(=O)O + C ⇌ CC + O=CCCCC(=O)O: 0.148
CC(CC=O)CC(=O)O + C#N ⇌ CC(CC(=O)O)CC(O)C#N: -0.683
CC(CC=O)CC(=O)O + CO ⇌ COC(O)CC(C)CC(=O)O: -0.484
CC(CC=O)CC(=O)O + NO ⇌ CC(CC=NO)CC(=O)O + O: -0.564
CC(CC=O)CC(=O)O + O ⇌ CC(CC(=O)O)CC(O)O: -0.329
CC(CC=O)CC(=O)O + C ⇌ CCC=O + CCCC(=O)O: 0.164
CC(CC=O)CC(=O)O + [H][H] ⇌ CC(CCO)CC(=O)O: -0.726
CC(CC=O)CC1CC1 + CN ⇌ CN=CCC(C)CC1CC1 + O: -0.190
CC(CC=O)CC1CC1 + ClCl ⇌ O=CCC(CCl)CC1CC1 + Cl: -1.231
CC(CC=O)CC1CC1 + OO ⇌ CC(CC(=O)O)CC1CC1 + O: -3.857
CC(CC=O)CC1CC1 + ClCl ⇌ CC(CC=O)C(Cl)C1CC1 + Cl: -1.361
CC(CC=O)CC1CC1 + NO ⇌ CC(CC=NO)CC1CC1 + O: -0.553
CC(CC=O)CC1CC1 + [H][H] ⇌ CC(C)CC(C)CC=O: -1.605
CC(CC=O)CC1CC1 + C ⇌ CC(C)CC1CC1 + CC=O: 0.115
CC(CC=O)CC1CC1 + CO ⇌ COC(O)CC(C)CC1CC1: -0.486
CC(CC=O)CC=O + NO ⇌ CC(CC=O)CC=NO + O: -0.550
CC(CC=O)CC=O + ClCl ⇌ O=CCC(CCl)CC=O + Cl: -1.245
CC(CC=O)CC=O + ClCl ⇌ CC(CC=O)C(Cl)C=O + Cl: -1.224
CC(CC=O)CC=O + CO ⇌ COC(O)CC(C)CC=O: -0.606
CC(CC=O)CC=O + [H][H] ⇌ CC(CC=O)CCO: -0.791
CC(CC=O)CC=O + O ⇌ CC(CC=O)CC(O)O: -0.306
CC(CC=O)CC=O + C#N ⇌ CC(CC=O)CC(O)C#N: -0.615
CC(CC=O)CC=O + C ⇌ CC + O=CCCCC=O: 0.138
CC(CC=O)CCO + [H][H] ⇌ CC(CCO)CCO: -0.626
CC(CC=O)CCO + ClCl ⇌ CC(Cl)(CC=O)CCO + Cl: -1.330
CC(CC=O)CCO + C#N ⇌ CC(CCO)CC(O)C#N: -0.504
CC(CC=O)CCO + CN ⇌ CN=CCC(C)CCO + O: -0.181
CC(CC=O)CCO ⇌ C=CC(C)CC=O + O: 0.452
CC(CC=O)CCO + NO ⇌ CC(CC=NO)CCO + O: -0.468
CC(CC=O)CCO + C ⇌ CC(C)CC=O + CCO: 0.185
CC(CC=O)CCO + ClCl ⇌ CC(CC=O)CC(O)Cl + Cl: -1.437